Bond strengths, calculated (gas phase, 298.15 K, some bonds left out, ±0.6 kcal/mol)

CC(=O)Nc1[nH]ncc1CC=NO

bond: radicals formed; bond dissociation enthalpy (kcal/mol)
- N-O: CC(=O)Nc1[nH]ncc1CC=[N] + [OH] (hydroxyl radical); 62.4
- C-H: CC(=O)Nc1[nH]ncc1[CH]C=NO + [H] (hydrogen atom); 76.3
- C-N: C[C]=O (acetyl radical) + [NH]c1[nH]ncc1CC=NO; 82.1
- O-H: CC(=O)Nc1[nH]ncc1CC=N[O] + [H] (hydrogen atom); 84.2
- C-C: [CH2]c1cn[nH]c1NC(C)=O + [CH]=NO; 88.9
- C-C: [CH3] (methyl radical) + O=[C]Nc1[nH]ncc1CC=NO; 91.2
- N-H: CC(=O)[N]c1[nH]ncc1CC=NO + [H] (hydrogen atom); 92.4
- C-H: [CH2]C(=O)Nc1[nH]ncc1CC=NO + [H] (hydrogen atom); 97.8
- C-C: CC(=O)Nc1[c]cn[nH]1 + [CH2]C=NO; 99.5
- N-H: CC(=O)NC1=C(CC=NO)C=N[N]1 + [H] (hydrogen atom); 100.5
- C-H: CC(=O)Nc1[nH]n[c]c1CC=NO + [H] (hydrogen atom); 117.0
- C-N: CC([NH])=O + ON=CCc1[c][nH]nc1; 122.5

NCC1CC(Cc2ccccc2)OC1=O

- C-C: NCC1C[CH]OC1=O + [CH2]c1ccccc1 (benzyl radical); 78.9
- C-C: [CH2]N + O=C1[CH]CC(Cc2ccccc2)O1; 79.7
- C-N: [NH2] (amino radical) + [CH2]C1CC(Cc2ccccc2)OC1=O; 88.4
- C-H: NCC1CC([CH]c2ccccc2)OC1=O + [H] (hydrogen atom); 91.5
- C-H: NC[C]1CC(Cc2ccccc2)OC1=O + [H] (hydrogen atom); 91.8
- C-H: N[CH]C1CC(Cc2ccccc2)OC1=O + [H] (hydrogen atom); 91.9
- C-H: NCC1C[C](Cc2ccccc2)OC1=O + [H] (hydrogen atom); 96.9
- C-H: NCC1[CH]C(Cc2ccccc2)OC1=O + [H] (hydrogen atom); 98.8
- N-H: [NH]CC1CC(Cc2ccccc2)OC1=O + [H] (hydrogen atom); 102.0
- C-C: [CH2]C1CC(CN)C(=O)O1 + [c]1ccccc1 (phenyl radical); 105.3
- C-H: NCC1CC(Cc2c[c]ccc2)OC1=O + [H] (hydrogen atom); 112.8
- C-H: NCC1CC(Cc2cc[c]cc2)OC1=O + [H] (hydrogen atom); 113.0
- C-H: NCC1CC(Cc2[c]cccc2)OC1=O + [H] (hydrogen atom); 113.1

C#CN1CC(C)CC1=O

- C-C: C#CN1C[CH]CC1=O + [CH3] (methyl radical); 88.4
- C-H: C#CN1[CH]C(C)CC1=O + [H] (hydrogen atom); 94.8
- C-H: C#CN1CC(C)[CH]C1=O + [H] (hydrogen atom); 95.1
- C-H: C#CN1C[C](C)CC1=O + [H] (hydrogen atom); 96.3
- C-H: C#CN1CC([CH2])CC1=O + [H] (hydrogen atom); 101.9
- C-H: [C]#CN1CC(C)CC1=O + [H] (hydrogen atom); 122.7
- C-N: [C]#C + CC1C[N]C(=O)C1; 123.6

CC(C)C(C)(C)CN(C)C

- C-C: C[C](C)C(C)C + [CH2]N(C)C; 75.0
- C-N: C[N]CC(C)(C)C(C)C + [CH3] (methyl radical); 75.5
- C-N: [CH2]C(C)(C)C(C)C + C[N]C; 77.2
- C-C: C[CH]C (isopropyl radical) + C[C](C)CN(C)C; 79.8
- C-C: C[C](CN(C)C)C(C)C + [CH3] (methyl radical); 83.1
- C-C: [CH3] (methyl radical) + C[CH]C(C)(C)CN(C)C; 85.6
- C-H: [CH2]N(C)CC(C)(C)C(C)C + [H] (hydrogen atom); 91.2
- C-H: CC(C)C(C)(C)[CH]N(C)C + [H] (hydrogen atom); 94.2
- C-H: C[C](C)C(C)(C)CN(C)C + [H] (hydrogen atom); 96.5
- C-H: [CH2]C(C)C(C)(C)CN(C)C + [H] (hydrogen atom); 100.8
- C-H: [CH2]C(C)(CN(C)C)C(C)C + [H] (hydrogen atom); 101.7

CSCNS(=O)(=O)c1cccc(C=O)c1

- C-S: C[S] + [CH2]NS(=O)(=O)c1cccc(C=O)c1; 68.8
- N-S: CSC[NH] + O=Cc1cccc([S](=O)=O)c1; 74.3
- C-S: [CH3] (methyl radical) + O=Cc1cccc(S(=O)(=O)NC[S])c1; 75.8
- C-S: CSCN[S](=O)=O + O=Cc1c[c]ccc1; 84.5
- C-N: [CH2]SC + [NH]S(=O)(=O)c1cccc(C=O)c1; 85.2
- C-H: CSCNS(=O)(=O)c1cccc([C]=O)c1 + [H] (hydrogen atom); 91.5
- C-H: CS[CH]NS(=O)(=O)c1cccc(C=O)c1 + [H] (hydrogen atom); 92.5
- C-H: [CH2]SCNS(=O)(=O)c1cccc(C=O)c1 + [H] (hydrogen atom); 95.6
- C-C: CSCNS(=O)(=O)c1c[c]ccc1 + [CH]=O (formyl radical); 98.4
- N-H: CSC[N]S(=O)(=O)c1cccc(C=O)c1 + [H] (hydrogen atom); 101.6
- C-H: CSCNS(=O)(=O)c1c[c]cc(C=O)c1 + [H] (hydrogen atom); 113.4
- C-H: CSCNS(=O)(=O)c1[c]ccc(C=O)c1 + [H] (hydrogen atom); 114.3
- C-H: CSCNS(=O)(=O)c1cc[c]c(C=O)c1 + [H] (hydrogen atom); 114.7
- C-H: CSCNS(=O)(=O)c1[c]c(C=O)ccc1 + [H] (hydrogen atom); 114.9

OCCONc1ccsc1

- N-O: [O]CCO + [NH]c1ccsc1; 40.8
- C-O: [CH2]CO + [O]Nc1ccsc1; 55.1
- N-H: OCCO[N]c1ccsc1 + [H] (hydrogen atom); 71.8
- C-N: [NH]OCCO + [c]1ccsc1; 84.0
- C-C: [CH2]O + [CH2]ONc1ccsc1; 86.1
- C-H: O[CH]CONc1ccsc1 + [H] (hydrogen atom); 93.4
- C-O: [OH] (hydroxyl radical) + [CH2]CONc1ccsc1; 95.8
- C-H: OC[CH]ONc1ccsc1 + [H] (hydrogen atom); 97.2
- O-H: [O]CCONc1ccsc1 + [H] (hydrogen atom); 107.3
- C-H: OCCONc1[c]csc1 + [H] (hydrogen atom); 116.1
- C-H: OCCONc1c[c]sc1 + [H] (hydrogen atom); 117.8
- C-H: OCCONc1[c]scc1 + [H] (hydrogen atom); 119.7

N#Cc1cccnc1C(F)(F)F

- C-C: N#Cc1[c]nccc1 + F[C](F)F; 101.0
- C-H: N#Cc1cc[c]nc1C(F)(F)F + [H] (hydrogen atom); 109.0
- C-H: N#Cc1c[c]cnc1C(F)(F)F + [H] (hydrogen atom); 114.5
- C-H: N#Cc1[c]ccnc1C(F)(F)F + [H] (hydrogen atom); 114.7
- C-F: N#Cc1cccnc1[C](F)F + [F] (fluorine atom); 116.3
- C-C: [C]#N + FC(F)(F)c1[c]cccn1; 129.3

CC(C)C1C=CCCC1[Si](C)(C)C

- C-C: C[CH]C (isopropyl radical) + C[Si](C)(C)C1[CH]C=CCC1; 67.8
- C-H: CC(C)[C]1C=CCCC1[Si](C)(C)C + [H] (hydrogen atom); 79.4
- C-H: CC(C)C1C=C[CH]CC1[Si](C)(C)C + [H] (hydrogen atom); 84.0
- C-Si: CC(C)C1[CH]CCC=C1 + C[Si](C)C; 85.5
- C-C: [CH3] (methyl radical) + C[CH]C1C=CCCC1[Si](C)(C)C; 86.8
- C-Si: CC(C)C1C=CCCC1[Si](C)C + [CH3] (methyl radical); 91.9
- C-H: CC(C)C1C=CCC[C]1[Si](C)(C)C + [H] (hydrogen atom); 92.7
- C-H: CC(C)C1C=CC[CH]C1[Si](C)(C)C + [H] (hydrogen atom); 94.8
- C-H: C[C](C)C1C=CCCC1[Si](C)(C)C + [H] (hydrogen atom); 95.7
- C-H: [CH2][Si](C)(C)C1CCC=CC1C(C)C + [H] (hydrogen atom); 101.0
- C-H: [CH2]C(C)C1C=CCCC1[Si](C)(C)C + [H] (hydrogen atom); 101.3
- C-H: CC(C)C1[C]=CCCC1[Si](C)(C)C + [H] (hydrogen atom); 108.0
- C-H: CC(C)C1C=[C]CCC1[Si](C)(C)C + [H] (hydrogen atom); 108.9